Enthalpies of isomers (computed, gas phase, 298.15 K)

**C5H6F4O3 (±0.02 eV)**

isomer,ΔH relative to the lowest isomer listed (eV)
O=C(OCC(F)F)OCC(F)F,0.206
O=C(CF)C[C@H](O)OC(F)(F)F,0.203
O=C(OCCF)OCC(F)(F)F,0.000

**C10H10FNO (±0.01 eV)**

isomer,ΔH relative to the lowest isomer listed (eV)
C[C@H]1NC(=O)[C@@H]1c1ccc(F)cc1,0.003
C[C@H]1NC(=O)[C@H]1c1ccc(F)cc1,0.000